Computed conformers of Brc1nccc(Cc2ccccc2)n1 (gas phase, atoms numbered as in the SMILES, hydrogens last, ±0.004 eV):

conformer: shape | relative energy (eV)
- 1: C5-C6-C7-C8 -84°; C6-C7-C8-C9 114° | 0.000
- 2: C5-C6-C7-C8 -96°; C6-C7-C8-C9 -72° | 0.001
- 3: C5-C6-C7-C8 65°; C6-C7-C8-C9 -113° | 0.008